Bond lengths and angles of CC(C)[C@H]1COC(=O)[C@@H]1C(=O)O (computed, gas phase, atoms numbered as in the SMILES, hydrogens last)

{"bond": "C1-C2", "length_angstrom": 1.523}
{"bond": "C2-C3", "length_angstrom": 1.525}
{"bond": "C2-C4", "length_angstrom": 1.529}
{"bond": "C4-C5", "length_angstrom": 1.535}
{"bond": "C5-O6", "length_angstrom": 1.444}
{"bond": "O6-C7", "length_angstrom": 1.331}
{"bond": "C7=O8", "length_angstrom": 1.205}
{"bond": "C7-C9", "length_angstrom": 1.517}
{"bond": "C9-C10", "length_angstrom": 1.528}
{"bond": "C10=O11", "length_angstrom": 1.198}
{"bond": "C10-O12", "length_angstrom": 1.334}
{"bond": "C9-C4", "length_angstrom": 1.524}

{"angle": "C1-C2-C3", "value_degrees": 110.2}
{"angle": "C1-C2-C4", "value_degrees": 112.5}
{"angle": "C3-C2-C4", "value_degrees": 110.1}
{"angle": "C2-C4-C5", "value_degrees": 111.7}
{"angle": "C2-C4-C9", "value_degrees": 115.5}
{"angle": "C5-C4-C9", "value_degrees": 102.2}
{"angle": "C4-C5-O6", "value_degrees": 107.4}
{"angle": "C5-O6-C7", "value_degrees": 110.7}
{"angle": "O6-C7-O8", "value_degrees": 123.1}
{"angle": "O6-C7-C9", "value_degrees": 110.7}
{"angle": "O8-C7-C9", "value_degrees": 126.2}
{"angle": "C7-C9-C10", "value_degrees": 111.7}
{"angle": "C7-C9-C4", "value_degrees": 104.9}
{"angle": "C10-C9-C4", "value_degrees": 115.7}